# Bonds broken and formed, computed (isolated molecules, 298.15 K, bond dissociation enthalpies in kJ/mol, from a machine-learned potential, ±2 kJ/mol)

N#Cc1cc(N)no1 + S → Nc1cc(S)on1 + C#N: ΔH 24.8 kJ/mol
  broken: C-C in N#Cc1cc(N)no1 560.5, S-H in S 380.5
  formed: C-S in Nc1cc(S)on1 387.9, C-H in C#N 528.3

N#CCc1ccc(F)cc1 + F → N#CCF + Fc1ccccc1: ΔH 79.5 kJ/mol
  broken: C-C in N#CCc1ccc(F)cc1 397.7, F-H in F 570.3
  formed: C-F in N#CCF 412.9, C-H in Fc1ccccc1 475.6